**Bond lengths and angles, computed (gas phase, atoms numbered as in the SMILES, hydrogens last)**

**C(=N/[C@H]1C[C@@H]2CCCCCC[C@H]2O1)/c1ncc2ccncc2n1**

| bond | length (Å) |
| --- | --- |
| C1=N2 | 1.272 |
| N2-C3 | 1.455 |
| C3-C4 | 1.521 |
| C4-C5 | 1.530 |
| C5-C6 | 1.525 |
| C6-C7 | 1.530 |
| C7-C8 | 1.537 |
| C8-C9 | 1.534 |
| C9-C10 | 1.526 |
| C10-C11 | 1.525 |
| C11-C12 | 1.524 |
| C12-O13 | 1.441 |
| C1-C14 | 1.487 |
| C14:N15 | 1.372 |
| N15:C16 | 1.307 |
| C16:C17 | 1.417 |
| C17:C18 | 1.410 |
| C18:C19 | 1.371 |
| C19:N20 | 1.362 |
| N20:C21 | 1.311 |
| C21:C22 | 1.419 |
| C22:N23 | 1.359 |
| O13-C3 | 1.407 |
| N23:C14 | 1.314 |
| C12-C5 | 1.539 |
| C22:C17 | 1.402 |

| angle | value (degrees) |
| --- | --- |
| N2-C1-C14 | 130.1 |
| C1-N2-C3 | 122.4 |
| N2-C3-C4 | 109.9 |
| N2-C3-O13 | 109.2 |
| C4-C3-O13 | 104.5 |
| C3-C4-C5 | 102.4 |
| C4-C5-C6 | 112.0 |
| C4-C5-C12 | 102.8 |
| C6-C5-C12 | 115.0 |
| C5-C6-C7 | 117.5 |
| C6-C7-C8 | 115.1 |
| C7-C8-C9 | 115.5 |
| C8-C9-C10 | 117.2 |
| C9-C10-C11 | 117.3 |

**NC1=CCC[C@H]1[SiH3]**

| bond | length (Å) |
| --- | --- |
| N1-C2 | 1.394 |
| C2=C3 | 1.341 |
| C3-C4 | 1.504 |
| C4-C5 | 1.540 |
| C5-C6 | 1.546 |
| C6-Si7 | 1.883 |
| C6-C2 | 1.506 |

| angle | value (degrees) |
| --- | --- |
| N1-C2-C3 | 128.5 |
| N1-C2-C6 | 119.0 |
| C3-C2-C6 | 112.0 |
| C2-C3-C4 | 111.1 |
| C3-C4-C5 | 102.7 |
| C4-C5-C6 | 105.0 |
| C5-C6-Si7 | 112.4 |
| C5-C6-C2 | 102.1 |
| Si7-C6-C2 | 111.2 |

**CS(=O)(=O)[C@H]1C[C@@H]1/C=C\CCO**

| bond | length (Å) |
| --- | --- |
| C1-S2 | 1.762 |
| S2=O3 | 1.436 |
| S2=O4 | 1.433 |
| S2-C5 | 1.755 |
| C5-C6 | 1.499 |
| C6-C7 | 1.502 |
| C7-C8 | 1.475 |
| C8=C9 | 1.339 |
| C9-C10 | 1.499 |
| C10-C11 | 1.527 |
| C11-O12 | 1.419 |
| C7-C5 | 1.514 |

| angle | value (degrees) |
| --- | --- |
| C1-S2-O3 | 108.2 |
| C1-S2-O4 | 108.2 |
| C1-S2-C5 | 103.8 |
| O3-S2-O4 | 120.0 |
| O3-S2-C5 | 107.3 |
| O4-S2-C5 | 108.1 |
| S2-C5-C6 | 116.3 |
| S2-C5-C7 | 118.2 |
| C6-C5-C7 | 59.8 |
| C5-C6-C7 | 60.6 |
| C6-C7-C8 | 119.6 |
| C6-C7-C5 | 59.6 |
| C8-C7-C5 | 118.2 |
| C7-C8-C9 | 126.0 |

**O[C@H]1C[C@H]1/C=C/C(F)(F)F**

| bond | length (Å) |
| --- | --- |
| O1-C2 | 1.394 |
| C2-C3 | 1.479 |
| C3-C4 | 1.522 |
| C4-C5 | 1.465 |
| C5=C6 | 1.332 |
| C6-C7 | 1.487 |
| C7-F8 | 1.335 |
| C7-F9 | 1.342 |
| C7-F10 | 1.343 |
| C4-C2 | 1.516 |

| angle | value (degrees) |
| --- | --- |
| O1-C2-C3 | 115.6 |
| O1-C2-C4 | 119.3 |
| C3-C2-C4 | 61.1 |
| C2-C3-C4 | 60.7 |
| C3-C4-C5 | 118.6 |
| C3-C4-C2 | 58.3 |
| C5-C4-C2 | 119.1 |
| C4-C5-C6 | 123.6 |
| C5-C6-C7 | 122.8 |
| C6-C7-F8 | 113.1 |
| C6-C7-F9 | 111.4 |
| C6-C7-F10 | 111.3 |
| F8-C7-F9 | 107.2 |
| F8-C7-F10 | 107.1 |

**O[C@H]1C[C@H]1/C=C\C(F)(F)F**

| bond | length (Å) |
| --- | --- |
| O1-C2 | 1.395 |
| C2-C3 | 1.478 |
| C3-C4 | 1.524 |
| C4-C5 | 1.465 |
| C5=C6 | 1.335 |
| C6-C7 | 1.493 |
| C7-F8 | 1.342 |
| C7-F9 | 1.337 |
| C7-F10 | 1.344 |
| C4-C2 | 1.517 |

| angle | value (degrees) |
| --- | --- |
| O1-C2-C3 | 115.8 |
| O1-C2-C4 | 119.4 |
| C3-C2-C4 | 61.1 |
| C2-C3-C4 | 60.7 |
| C3-C4-C5 | 117.7 |
| C3-C4-C2 | 58.1 |
| C5-C4-C2 | 118.6 |
| C4-C5-C6 | 126.5 |
| C5-C6-C7 | 123.7 |
| C6-C7-F8 | 112.9 |
| C6-C7-F9 | 110.7 |
| C6-C7-F10 | 112.7 |
| F8-C7-F9 | 107.0 |
| F8-C7-F10 | 106.2 |

**C=C(CO/C=C/C)CC(C)=O**

| bond | length (Å) |
| --- | --- |
| C1=C2 | 1.332 |
| C2-C3 | 1.497 |
| C3-O4 | 1.423 |
| O4-C5 | 1.359 |
| C5=C6 | 1.334 |
| C6-C7 | 1.498 |
| C2-C8 | 1.498 |
| C8-C9 | 1.518 |
| C9-C10 | 1.506 |
| C9=O11 | 1.210 |

| angle | value (degrees) |
| --- | --- |
| C1-C2-C3 | 121.0 |
| C1-C2-C8 | 122.4 |
| C3-C2-C8 | 116.6 |
| C2-C3-O4 | 108.1 |
| C3-O4-C5 | 115.6 |
| O4-C5-C6 | 127.9 |
| C5-C6-C7 | 121.7 |
| C2-C8-C9 | 114.3 |
| C8-C9-C10 | 115.7 |
| C8-C9-O11 | 122.3 |
| C10-C9-O11 | 122.1 |